Conformers of CN(C)/C=C/C=C\C=C/c1ccccc1 (calculated, gas phase, atoms numbered as in the SMILES, hydrogens last, machine-learned potential, ±0.004 eV):

| conformer | shape | relative energy (eV) |
| --- | --- | --- |
| 1 | C1-N2-C4-C5 150°; C4-C5-C6-C7 -179°; C6-C7-C8-C9 -174°; C8-C9-C10-C11 37° | 0.000 |
| 2 | C1-N2-C4-C5 151°; C4-C5-C6-C7 173°; C6-C7-C8-C9 -44°; C8-C9-C10-C11 155° | 0.058 |
| 3 | C1-N2-C4-C5 148°; C4-C5-C6-C7 -33°; C6-C7-C8-C9 167°; C8-C9-C10-C11 150° | 0.103 |